Computed heats of reaction (isolated molecules, 298.15 K, ±0.6 kcal/mol)

reaction,reaction enthalpy (kcal/mol),Gibbs energy of reaction (kcal/mol)
C=CCNC(=O)NCN + Cl -> CC(Cl)CNC(=O)NCN,-20.0,-9.2
Nc1ncccc1C=O + O -> Nc1ncccc1C(O)O,-0.9,11.0
O=C(O)c1ncncn1 + CO -> COC(=O)c1ncncn1 + O,-3.8,-2.8